Computed electron affinities of radicals (isolated molecules, 298.15 K, ±2 kJ/mol):

radical: anion, electron affinity (kJ/mol)
[CH2]C(=O)Oc1cc2ccc(C3CC3)cc2o1: [CH2-]C(=O)Oc1cc2ccc(C3CC3)cc2o1, 239
[O]P(=O)(O)OC=Cc1ccc(C(F)(F)F)cc1: O=P([O-])(O)OC=Cc1ccc(C(F)(F)F)cc1, 483
CC(C)(C)CC([O])CC=O: CC(C)(C)CC([O-])CC=O, 248
CC(C)(C)CC(O)[CH]C=O: CC(C)(C)CC(O)[CH-]C=O, 224
[C]#CC1CC(=O)N(C(C)(C)C)C1: [C-]#CC1CC(=O)N(C(C)(C)C)C1, 315
C#CC1[CH]C(=O)N(C(C)(C)C)C1: C#CC1[CH-]C(=O)N(C(C)(C)C)C1, 172